## Isomers, computed (isolated molecules, 298.15 K)

### C12H12O3 (±0.2 kcal/mol)

isomer	relative enthalpy (kcal/mol)
O=C[C@H]1C[C@@H](Cc2ccccc2)OC1=O	0.5
O=C[C@H]1C[C@H](Cc2ccccc2)OC1=O	0.0

### C9H12O2 (±0.2 kcal/mol)

isomer	relative enthalpy (kcal/mol)
C=C(CO/C=C\C=O)C1CC1	2.6
C=C(CO/C=C/C=O)C1CC1	0.0

### C7H12N2O3 (±0.2 kcal/mol)

isomer	relative enthalpy (kcal/mol)
CO/C(C[N+](=O)[O-])=N\CC1CC1	3.5
CO/C(C[N+](=O)[O-])=N/CC1CC1	0.0

### C8H14OS (±0.5 kcal/mol)

isomer	relative enthalpy (kcal/mol)
C=C[C@H](CO)C[C@@H](S)C=C	1.8
C=C[C@H](O)C[C@@H](C=C)SC	0.0

### C6H8O2 (±0.4 kcal/mol)

isomer	relative enthalpy (kcal/mol)
C#CC[C@H]1O[C@H]1OC	63.1
C#CCO/C=C/CO	58.1
C#CCCOCC=O	48.2
C#C[C@H]1C[C@@H](O)CO1	40.4
C#CC(O)(O)CC=C	40.1
O/C=C/C=C/[C@H]1CO1	39.3
C#C[C@H](CO)CC=O	37.7
CC#C/C=C(\O)CO	33.3
CC(=O)C[C@H]1CC1=O	25.9
CC(=O)CCC=C=O	6.2
C/C=C/C(=O)CC=O	6.1
CCc1ccc(O)o1	0.0

### C12H18N6O (±0.3 kcal/mol)

isomer	relative enthalpy (kcal/mol)
CCOc1cnnn1/C=C(/n1cncn1)C(C)(C)C	4.5
CCOc1cnnn1/C=C(\n1cncn1)C(C)(C)C	0.0